## Heats of reaction, computed (isolated molecules, 298.15 K, ±0.9 kcal/mol)

{"reaction": "C=Cc1cccc(C(=O)OCNC(C)=O)c1 + O[N+](=O)[O-] → C=Cc1cc(C(=O)OCNC(C)=O)ccc1[N+](=O)[O-] + O", "type": "nitration of the aromatic ring with nitric acid", "heat_of_reaction_kcal_per_mol": -25.3, "gibbs_energy_of_reaction_kcal_per_mol": -23.6, "log10_k": 17.3}
{"reaction": "C=Cc1cccc(C(=O)OCOC(C)=O)c1 + ClCl → C=Cc1cccc(C(=O)OCOC(C)=O)c1Cl + Cl", "type": "chlorination of the aromatic ring", "heat_of_reaction_kcal_per_mol": -23.0, "gibbs_energy_of_reaction_kcal_per_mol": -22.1, "log10_k": 16.2}
{"reaction": "C=Cc1cccc(C(=O)OCS(C)(=O)=O)c1 + BrBr → CS(=O)(=O)COC(=O)c1cccc(C(Br)CBr)c1", "type": "addition of bromine to the C=C bond", "heat_of_reaction_kcal_per_mol": -26.0, "gibbs_energy_of_reaction_kcal_per_mol": -13.8, "log10_k": 10.1}
{"reaction": "C=Cc1cccc(C(=O)OCS)c1 + ClCl → C=Cc1cccc(C(=O)OC(S)Cl)c1 + Cl", "type": "chlorination of a saturated carbon", "heat_of_reaction_kcal_per_mol": -25.4, "gibbs_energy_of_reaction_kcal_per_mol": -24.9, "log10_k": 18.2}
{"reaction": "C=Cc1cccc(C(=O)OCSC)c1 + O → CSCOC(=O)c1cccc(CCO)c1", "type": "addition of water to the C=C bond", "heat_of_reaction_kcal_per_mol": -7.1, "gibbs_energy_of_reaction_kcal_per_mol": 4.1, "log10_k": -3.0}
{"reaction": "C=Cc1cccc(C(=O)OC[N+](=O)[O-])c1 + Br → CC(Br)c1cccc(C(=O)OC[N+](=O)[O-])c1", "type": "addition of hydrogen bromide to the C=C bond", "heat_of_reaction_kcal_per_mol": -16.3, "gibbs_energy_of_reaction_kcal_per_mol": -4.9, "log10_k": 3.6}